Geometry (calculated, gas phase, Å, at the energy minimum):

20
C7H7N3O2S
H 1.533 -1.004 2.005
C -1.006 1.189 -0.426
N -1.599 3.236 0.197
C 2.190 -2.351 0.443
S -2.017 1.629 -1.757
H 0.203 -3.166 0.195
C 0.163 -1.156 -0.352
C 2.023 -1.972 1.905
H 2.826 -1.624 -0.064
O -3.168 5.195 -0.870
N -0.887 2.119 0.500
C -0.366 -0.070 -0.366
H 1.418 -2.711 2.431
C -2.217 3.108 -0.929
H 2.988 -1.913 2.404
H 2.684 -3.320 0.360
O -3.575 3.889 -2.567
C 0.853 -2.441 -0.300
N -3.054 4.161 -1.490
H 1.007 -2.795 -1.320
SMILES: CCCC#Cc1nnc([N+](=O)[O-])s1